# Conformers, calculated (gas phase, atoms numbered as in the SMILES, hydrogens last, ±0.4 kJ/mol)

## NC/C(CC(F)F)=N\O

conformer: shape | energy above the lowest (kJ/mol)
- 1: H10-N1-C2-C3 -57°; N1-C2-C3-C4 -106°; C2-C3-C4-C5 69°; C3-C4-C5-F6 -62°; C3-N8-O9-H17 178° | 0.0
- 2: H10-N1-C2-C3 174°; N1-C2-C3-C4 -97°; C2-C3-C4-C5 -83°; C3-C4-C5-F6 61°; C3-N8-O9-H17 179° | 0.5
- 3: H10-N1-C2-C3 73°; N1-C2-C3-C4 99°; C2-C3-C4-C5 -56°; C3-C4-C5-F6 -167°; C3-N8-O9-H17 -178° | 0.9
- 4: H10-N1-C2-C3 174°; N1-C2-C3-C4 127°; C2-C3-C4-C5 -84°; C3-C4-C5-F6 56°; C3-N8-O9-H17 25°; hydrogen bond O9-H···N1 1.84 Å | 4.0
- 5: H10-N1-C2-C3 174°; N1-C2-C3-C4 -97°; C2-C3-C4-C5 -77°; C3-C4-C5-F6 -59°; C3-N8-O9-H17 178° | 4.2

## NC/C(CCC(=O)O)=N/O

- 1: H11-N1-C2-C3 167°; N1-C2-C3-C4 -62°; C2-C3-C4-C5 -114°; C3-C4-C5-C6 67°; C4-C5-C6-O7 5° | 0.0
- 2: H11-N1-C2-C3 75°; N1-C2-C3-C4 60°; C2-C3-C4-C5 -102°; C3-C4-C5-C6 -179°; C4-C5-C6-O7 3° | 1.4
- 3: H11-N1-C2-C3 85°; N1-C2-C3-C4 -37°; C2-C3-C4-C5 -97°; C3-C4-C5-C6 72°; C4-C5-C6-O7 9° | 3.3
- 4: H11-N1-C2-C3 -55°; N1-C2-C3-C4 177°; C2-C3-C4-C5 -102°; C3-C4-C5-C6 178°; C4-C5-C6-O7 -1° | 3.7
- 5: H11-N1-C2-C3 72°; N1-C2-C3-C4 63°; C2-C3-C4-C5 102°; C3-C4-C5-C6 -178°; C4-C5-C6-O7 0° | 4.3

## NC/C(CCF)=N/O

- 1: H9-N1-C2-C3 74°; N1-C2-C3-C4 63°; C2-C3-C4-C5 100°; C3-C4-C5-F6 -62°; C3-N7-O8-H17 -179° | 0.0
- 2: H9-N1-C2-C3 54°; N1-C2-C3-C4 178°; C2-C3-C4-C5 -100°; C3-C4-C5-F6 62°; C3-N7-O8-H17 179° | 0.8
- 3: H9-N1-C2-C3 -54°; N1-C2-C3-C4 70°; C2-C3-C4-C5 -106°; C3-C4-C5-F6 69°; C3-N7-O8-H17 178° | 2.3
- 4: H9-N1-C2-C3 57°; N1-C2-C3-C4 177°; C2-C3-C4-C5 -100°; C3-C4-C5-F6 177°; C3-N7-O8-H17 178° | 4.2
- 5: H9-N1-C2-C3 60°; N1-C2-C3-C4 41°; C2-C3-C4-C5 -111°; C3-C4-C5-F6 59°; C3-N7-O8-H17 179° | 4.6

## NC/C(CCO)=N/O

- 1: H9-N1-C2-C3 -71°; N1-C2-C3-C4 -78°; C2-C3-C4-C5 84°; C3-C4-C5-O6 -74°; C4-C5-O6-H17 56°; hydrogen bond O6-H···N1 1.91 Å | 0.0
- 2: H9-N1-C2-C3 -175°; N1-C2-C3-C4 74°; C2-C3-C4-C5 -13°; C3-C4-C5-O6 -70°; C4-C5-O6-H17 67°; hydrogen bond O6-H···N1 1.92 Å | 3.3
- 3: H9-N1-C2-C3 -73°; N1-C2-C3-C4 -63°; C2-C3-C4-C5 -94°; C3-C4-C5-O6 -73°; C4-C5-O6-H17 20°; hydrogen bond O6-H···O8 1.97 Å | 12.2
- 4: H9-N1-C2-C3 58°; N1-C2-C3-C4 177°; C2-C3-C4-C5 -98°; C3-C4-C5-O6 178°; C4-C5-O6-H17 69° | 16.7

## NC/C(CCO)=N\O

- 1: H9-N1-C2-C3 -177°; N1-C2-C3-C4 95°; C2-C3-C4-C5 -73°; C3-C4-C5-O6 64°; C4-C5-O6-H17 -69°; hydrogen bond O6-H···N1 1.96 Å | 0.0
- 2: H9-N1-C2-C3 66°; N1-C2-C3-C4 104°; C2-C3-C4-C5 -55°; C3-C4-C5-O6 -52°; C4-C5-O6-H17 -49° | 15.2

## NC/C(COC(F)(F)F)=N/O

- 1: H12-N1-C2-C3 57°; N1-C2-C3-C4 180°; C2-C3-C4-O5 -1°; C3-C4-O5-C6 178°; C4-O5-C6-F7 59° | 0.0
- 2: H12-N1-C2-C3 -78°; N1-C2-C3-C4 -62°; C2-C3-C4-O5 -36°; C3-C4-O5-C6 167°; C4-O5-C6-F7 178° | 1.4
- 3: H12-N1-C2-C3 57°; N1-C2-C3-C4 -177°; C2-C3-C4-O5 -3°; C3-C4-O5-C6 -106°; C4-O5-C6-F7 57° | 2.0
- 4: H12-N1-C2-C3 -76°; N1-C2-C3-C4 -60°; C2-C3-C4-O5 -114°; C3-C4-O5-C6 78°; C4-O5-C6-F7 176° | 6.5